Effects of one substituent, computed (gas phase, 298.15 K, from a machine-learned potential, ±0.02 eV)

**Bond dissociation enthalpy**

substituent	molecule	product	bond dissociation enthalpy (eV)
fluoro	CC(=O)NN1CCOC(F)C1	CC(=O)NN1[CH]COC(F)C1 + [H]	4.108
mercapto	CC(=O)NN1CCOC(S)C1	CC(=O)NN1[CH]COC(S)C1 + [H]	4.111
formyl	CC(=O)NN1CCOC(C=O)C1	CC(=O)NN1[CH]COC(C=O)C1 + [H]	4.113
ethynyl	C#CC1CN(NC(C)=O)CCO1	C#CC1CN(NC(C)=O)[CH]CO1 + [H]	4.114
tert-butyl	CC(=O)NN1CCOC(C(C)(C)C)C1	CC(=O)NN1[CH]COC(C(C)(C)C)C1 + [H]	4.116
ethyl	CCC1CN(NC(C)=O)CCO1	CCC1CN(NC(C)=O)[CH]CO1 + [H]	4.119
H	CC(=O)NN1CCOCC1	CC(=O)NN1[CH]COCC1 + [H]	4.121
methoxy	COC1CN(NC(C)=O)CCO1	COC1CN(NC(C)=O)[CH]CO1 + [H]	4.122
benzyl	CC(=O)NN1CCOC(Cc2ccccc2)C1	CC(=O)NN1[CH]COC(Cc2ccccc2)C1 + [H]	4.124
cyano	CC(=O)NN1CCOC(C#N)C1	CC(=O)NN1[CH]COC(C#N)C1 + [H]	4.135
amino	CC(=O)NN1CCOC(N)C1	CC(=O)NN1[CH]COC(N)C1 + [H]	4.187
acetoxy	CC(=O)NN1CCOC(OC(C)=O)C1	CC(=O)NN1[CH]COC(OC(C)=O)C1 + [H]	4.190

**Proton affinity**

substituent	molecule	product	proton affinity (eV)
cyano	N#CC(N)CC(N)=O	N#CC([NH3+])CC(N)=O	9.328
chloromethyl	NC(=O)CC(N)CCl	NC(=O)CC([NH3+])CCl	9.879
H	NCCC(N)=O	NC(=O)CC[NH3+]	9.914
propargyl	C#CCC(N)CC(N)=O	C#CCC([NH3+])CC(N)=O	10.027
carboxymethyl	NC(=O)CC(N)CC(=O)O	NC(=O)CC([NH3+])CC(=O)O	10.077
allyl	C=CCC(N)CC(N)=O	C=CCC([NH3+])CC(N)=O	10.101
2-oxopropyl	CC(=O)CC(N)CC(N)=O	CC(=O)CC([NH3+])CC(N)=O	10.178